**Computed conformers (gas phase, atoms numbered as in the SMILES, hydrogens last, ±0.1 kcal/mol)**

OB(O)[C@H](c1cncc(S)c1)c1nnon1:

| conformer | shape | energy above the lowest (kcal/mol) |
| --- | --- | --- |
| 1 | H17-O1-B2-O3 -178°; O1-B2-O3-H18 -1°; O1-B2-C4-C5 109°; B2-C4-C5-C6 -76°; C8-C9-S10-H22 3°; hydrogen bond O1-H···N16 2.04 Å | 0.00 |
| 2 | H17-O1-B2-O3 -2°; O1-B2-O3-H18 1°; O1-B2-C4-C5 -80°; B2-C4-C5-C6 113°; C8-C9-S10-H22 -3° | 4.55 |
| 3 | H17-O1-B2-O3 -179°; O1-B2-O3-H18 179°; O1-B2-C4-C5 -79°; B2-C4-C5-C6 -54°; C8-C9-S10-H22 -89°; hydrogen bond O3-H···N13 2.08 Å | 4.64 |
| 4 | H17-O1-B2-O3 1°; O1-B2-O3-H18 0°; O1-B2-C4-C5 151°; B2-C4-C5-C6 -51°; C8-C9-S10-H22 -154° | 5.54 |
| 5 | H17-O1-B2-O3 -2°; O1-B2-O3-H18 4°; O1-B2-C4-C5 24°; B2-C4-C5-C6 -70°; C8-C9-S10-H22 -94° | 5.99 |

OB(O)[C@]1(Br)C[C@H](OC(F)(F)F)[C@H]1F:

| conformer | shape | energy above the lowest (kcal/mol) |
| --- | --- | --- |
| 1 | H15-O1-B2-O3 -1°; O1-B2-O3-H16 179°; O1-B2-C4-Br5 -179°; C6-C7-O8-C9 173°; C7-O8-C9-F10 59° | 0.00 |
| 2 | H15-O1-B2-O3 179°; O1-B2-O3-H16 180°; O1-B2-C4-Br5 177°; C6-C7-O8-C9 85°; C7-O8-C9-F10 -178° | 4.30 |
| 3 | H15-O1-B2-O3 179°; O1-B2-O3-H16 179°; O1-B2-C4-Br5 0°; C6-C7-O8-C9 172°; C7-O8-C9-F10 59° | 4.54 |
| 4 | H15-O1-B2-O3 -4°; O1-B2-O3-H16 4°; O1-B2-C4-Br5 -94°; C6-C7-O8-C9 170°; C7-O8-C9-F10 178° | 5.51 |

OB(O)[C@]1(Br)C[C@H](OC(F)(F)F)[C@@H]1F:

| conformer | shape | energy above the lowest (kcal/mol) |
| --- | --- | --- |
| 1 | H15-O1-B2-O3 0°; O1-B2-O3-H16 173°; O1-B2-C4-Br5 87°; C6-C7-O8-C9 94°; C7-O8-C9-F10 63° | 0.00 |
| 2 | H15-O1-B2-O3 -179°; O1-B2-O3-H16 -176°; O1-B2-C4-Br5 -2°; C6-C7-O8-C9 160°; C7-O8-C9-F10 173°; hydrogen bond O3-H···O8 1.95 Å | 2.25 |
| 3 | H15-O1-B2-O3 173°; O1-B2-O3-H16 -180°; O1-B2-C4-Br5 43°; C6-C7-O8-C9 157°; C7-O8-C9-F10 174° | 3.20 |
| 4 | H15-O1-B2-O3 0°; O1-B2-O3-H16 1°; O1-B2-C4-Br5 -70°; C6-C7-O8-C9 171°; C7-O8-C9-F10 -65° | 4.95 |
| 5 | H15-O1-B2-O3 1°; O1-B2-O3-H16 0°; O1-B2-C4-Br5 102°; C6-C7-O8-C9 94°; C7-O8-C9-F10 -177° | 5.19 |

OB(O)[C@]1(Br)CCCOC1:

| conformer | shape | energy above the lowest (kcal/mol) |
| --- | --- | --- |
| 1 | H11-O1-B2-O3 174°; O1-B2-O3-H12 179°; O1-B2-C4-Br5 34°; B2 on C4 axial; Br5 on C4 equatorial; hydrogen bond O3-H···O9 1.96 Å | 0.00 |
| 2 | H11-O1-B2-O3 179°; O1-B2-O3-H12 0°; O1-B2-C4-Br5 5°; B2 on C4 equatorial; Br5 on C4 axial | 1.07 |
| 3 | H11-O1-B2-O3 -2°; O1-B2-O3-H12 178°; O1-B2-C4-Br5 -87°; B2 on C4 axial; Br5 on C4 equatorial | 2.29 |
| 4 | H11-O1-B2-O3 -2°; O1-B2-O3-H12 3°; O1-B2-C4-Br5 -83°; B2 on C4 axial; Br5 on C4 equatorial | 3.95 |

OB(O)[C@]1(Br)CCNCN1:

| conformer | shape | energy above the lowest (kcal/mol) |
| --- | --- | --- |
| 1 | H11-O1-B2-O3 -8°; O1-B2-O3-H12 171°; O1-B2-C4-Br5 -103°; B2 on C4 equatorial; Br5 on C4 axial | 0.00 |
| 2 | H11-O1-B2-O3 -9°; O1-B2-O3-H12 169°; O1-B2-C4-Br5 -104°; B2 on C4 equatorial; Br5 on C4 axial | 1.96 |
| 3 | H11-O1-B2-O3 -10°; O1-B2-O3-H12 11°; O1-B2-C4-Br5 -93°; B2 on C4 equatorial; Br5 on C4 axial | 2.51 |
| 4 | H11-O1-B2-O3 -176°; O1-B2-O3-H12 -163°; O1-B2-C4-Br5 133°; B2 on C4 equatorial; Br5 on C4 axial | 6.30 |

OB(O)[C@]1(C(F)(F)F)CC[C@H](N[C@H]2CS[C@@H]3CCCO[C@H]3C2)C1:

| conformer | shape | energy above the lowest (kcal/mol) |
| --- | --- | --- |
| 1 | H24-O1-B2-O3 1°; O1-B2-O3-H25 -179°; O1-B2-C4-C5 -156°; B2-C4-C5-F6 -180°; C10-C11-N12-C13 173°; N12 on C13 equatorial; C17 on C16 equatorial; O20 on C21 equatorial; S15 on C16 equatorial; C22 on C21 equatorial | 0.00 |
| 2 | H24-O1-B2-O3 180°; O1-B2-O3-H25 -1°; O1-B2-C4-C5 -31°; B2-C4-C5-F6 55°; C10-C11-N12-C13 100°; N12 on C13 equatorial; C17 on C16 equatorial; O20 on C21 equatorial; S15 on C16 equatorial; C22 on C21 equatorial | 0.14 |
| 3 | H24-O1-B2-O3 1°; O1-B2-O3-H25 -178°; O1-B2-C4-C5 -159°; B2-C4-C5-F6 -58°; C10-C11-N12-C13 -175°; N12 on C13 equatorial; C17 on C16 equatorial; O20 on C21 equatorial; S15 on C16 equatorial; C22 on C21 equatorial | 0.74 |
| 4 | H24-O1-B2-O3 179°; O1-B2-O3-H25 -1°; O1-B2-C4-C5 -27°; B2-C4-C5-F6 179°; C10-C11-N12-C13 94°; N12 on C13 equatorial; C17 on C16 equatorial; O20 on C21 equatorial; S15 on C16 equatorial; C22 on C21 equatorial | 1.06 |
| 5 | H24-O1-B2-O3 -1°; O1-B2-O3-H25 179°; O1-B2-C4-C5 151°; B2-C4-C5-F6 58°; C10-C11-N12-C13 -56°; N12 on C13 equatorial; C17 on C16 equatorial; O20 on C21 equatorial; S15 on C16 equatorial; C22 on C21 equatorial | 2.77 |